Computed acidities (gas phase, 298.15 K, machine-learned potential, ±0.5 kcal/mol)

**OB(O)n1ccnn1**

ion formed: atom, deprotonation enthalpy (kcal/mol)
[O-]B(O)n1ccnn1: O, 333.5

**OB(O)n1cncn1**

[O-]B(O)n1cncn1: O, 341.9

**OB(O)n1cnnc1**

[O-]B(O)n1cnnc1: O, 331.6

**OB(O)n1nccn1**

[O-]B(O)n1nccn1: O, 347.5